**Bond dissociation enthalpies of COC(=O)c1cccc(C=CCCl)c1 (computed, isolated molecules, 298.15 K, ±0.6 kcal/mol)**

bond: radicals formed; bond dissociation enthalpy (kcal/mol)
- C-O: [CH3] + [O]C(=O)c1cccc(C=CCCl)c1; 87.8
- C-O: C[O] + O=[C]c1cccc(C=CCCl)c1; 100.8
- C-C: CO[C]=O + ClCC=Cc1c[c]ccc1; 107.8
- C-C: COC(=O)c1c[c]ccc1 + [CH]=CCCl; 117.4
- C-C: [CH]=Cc1cccc(C(=O)OC)c1 + [CH2]Cl; 99.3
- C-Cl: [CH2]C=Cc1cccc(C(=O)OC)c1 + [Cl]; 65.1
- C-H: [CH2]OC(=O)c1cccc(C=CCCl)c1 + [H]; 99.2
- C-H: COC(=O)c1[c]ccc(C=CCCl)c1 + [H]; 114.1
- C-H: COC(=O)c1c[c]cc(C=CCCl)c1 + [H]; 113.0
- C-H: COC(=O)c1cc[c]c(C=CCCl)c1 + [H]; 112.3
- C-H: COC(=O)c1cccc([C]=CCCl)c1 + [H]; 104.8
- C-H: COC(=O)c1cccc(C=[C]CCl)c1 + [H]; 108.4
- C-H: COC(=O)c1cccc(C=C[CH]Cl)c1 + [H]; 79.8
- C-H: COC(=O)c1[c]c(C=CCCl)ccc1 + [H]; 114.0